Heats of reaction (calculated, isolated molecules, 298.15 K, from a machine-learned potential, ±0.6 kcal/mol)

reaction,heat of reaction (kcal/mol),Gibbs energy of reaction (kcal/mol),log10 K
C=C(C)c1ccn[nH]1 + O[N+](=O)[O-] -> C=C(C)c1[nH]ncc1[N+](=O)[O-] + O,-26.8,-25.4,18.6
C=C(C)c1ccn[nH]1 + O[N+](=O)[O-] -> C=C(C)c1cc([N+](=O)[O-])n[nH]1 + O,-27.2,-26.0,19.0
C=C(C)c1ccn[nH]1 + Cl -> CC(CCl)c1ccn[nH]1,-11.1,-0.3,0.2
C=C(C)c1ccn[nH]1 + ClCl -> C=C(CCl)c1ccn[nH]1 + Cl,-27.3,-26.7,19.5
C=C(C)c1ccn[nH]1 + ClCl -> C=C(C)c1cc(Cl)n[nH]1 + Cl,-28.2,-27.8,20.4
C=C(C)c1ccn[nH]1 + C -> C=CC + Cc1ccn[nH]1,7.0,4.2,-3.1
C=C(C)c1ccn[nH]1 + BrBr -> CC(Br)(CBr)c1ccn[nH]1,-25.3,-13.7,10.1
C=C(C)c1ccn[nH]1 + O -> CC(CO)c1ccn[nH]1,-6.9,4.4,-3.2
C=CCc1cc[nH]n1 + O -> OCCCc1cc[nH]n1,-10.1,1.8,-1.3
C=CCc1cc[nH]n1 + Cl -> ClCCCc1cc[nH]n1,-16.0,-4.9,3.6
C=CCc1cc[nH]n1 + ClCl -> C=CCc1n[nH]cc1Cl + Cl,-26.3,-25.7,18.9
C=CCc1cc[nH]n1 + ClCl -> C=CCc1cc(Cl)[nH]n1 + Cl,-26.5,-26.1,19.1
C=CCc1cc[nH]n1 + [H][H] -> CCCc1cc[nH]n1,-30.4,-21.6,15.8
C=CCc1cc[nH]n1 + C -> C=C + CCc1cc[nH]n1,5.2,4.3,-3.1
C=CCc1cc[nH]n1 + O -> CC(O)Cc1cc[nH]n1,-15.2,-3.2,2.4
C=Cc1cc(F)n[nH]1 + Cl -> CC(Cl)c1cc(F)n[nH]1,-13.6,-2.7,2.0
C=Cc1cc(F)n[nH]1 + O[N+](=O)[O-] -> C=Cc1[nH]nc(F)c1[N+](=O)[O-] + O,-23.8,-22.4,16.4
C=Cc1cc(F)n[nH]1 + O -> OCCc1cc(F)n[nH]1,-9.0,2.4,-1.8
C=Cc1cc(F)n[nH]1 + O -> CC(O)c1cc(F)n[nH]1,-9.9,1.4,-1.0
C=Cc1cc(F)n[nH]1 + Br -> CC(Br)c1cc(F)n[nH]1,-15.3,-4.5,3.3
C=Cc1cc(F)n[nH]1 + C -> C=C + Cc1cc(F)n[nH]1,6.4,5.0,-3.6
C=Cc1cc(F)n[nH]1 + BrBr -> Fc1cc(C(Br)CBr)[nH]n1,-24.3,-12.9,9.5
C=Cc1cc(F)n[nH]1 + ClCl -> C=Cc1[nH]nc(F)c1Cl + Cl,-24.7,-24.4,17.9
C=Cc1cc(S)[nH]n1 + C -> C=C + Cc1cc(S)[nH]n1,6.8,5.5,-4.0
C=Cc1cc(S)[nH]n1 + ClCl -> C=Cc1n[nH]c(S)c1Cl + Cl,-25.5,-25.1,18.4
C=Cc1cc(S)[nH]n1 + Cl -> Sc1cc(CCCl)n[nH]1,-12.6,-2.1,1.5
C=Cc1cc(S)[nH]n1 + C=CC=C -> Sc1cc(C2CC=CCC2)n[nH]1,-37.4,-22.8,16.7
C=Cc1cc(S)[nH]n1 + Cl -> CC(Cl)c1cc(S)[nH]n1,-13.8,-3.2,2.3
C=Cc1cc(S)[nH]n1 + O -> OCCc1cc(S)[nH]n1,-8.4,3.1,-2.3
C=Cc1cc(S)[nH]n1 + BrBr -> Sc1cc(C(Br)CBr)n[nH]1,-25.8,-14.4,10.6
C=Cc1cc(S)[nH]n1 + O[N+](=O)[O-] -> C=Cc1n[nH]c(S)c1[N+](=O)[O-] + O,-27.0,-25.2,18.5
CC#Cc1ccn[nH]1 + ClCl -> CC#Cc1cc(Cl)n[nH]1 + Cl,-27.4,-27.0,19.8
CC#Cc1ccn[nH]1 + ClCl -> ClCC#Cc1ccn[nH]1 + Cl,-23.2,-22.5,16.5
CC#Cc1ccn[nH]1 + [H][H] -> CC=Cc1ccn[nH]1,-39.5,-30.1,22.1
CC#Cc1ccn[nH]1 + C -> C#Cc1ccn[nH]1 + CC,7.8,8.1,-5.9
CC#Cc1ccn[nH]1 + O[N+](=O)[O-] -> CC#Cc1[nH]ncc1[N+](=O)[O-] + O,-26.5,-25.2,18.5
CC#Cc1ccn[nH]1 + C -> C#CC + Cc1ccn[nH]1,6.8,5.9,-4.4
CC#Cc1ccn[nH]1 + O[N+](=O)[O-] -> CC#Cc1cc([N+](=O)[O-])n[nH]1 + O,-26.2,-25.0,18.3
CC#Cc1ccn[nH]1 + ClCl -> CC#Cc1[nH]ncc1Cl + Cl,-25.9,-25.5,18.7
CC(C)c1ccn[nH]1 + ClCl -> CC(CCl)c1ccn[nH]1 + Cl,-28.9,-28.1,20.6
CC(C)c1ccn[nH]1 + ClCl -> CC(C)c1[nH]ncc1Cl + Cl,-26.8,-26.3,19.3
CC(C)c1ccn[nH]1 + O[N+](=O)[O-] -> CC(C)c1[nH]ncc1[N+](=O)[O-] + O,-30.0,-28.2,20.6
CC(C)c1ccn[nH]1 + ClCl -> CC(C)(Cl)c1ccn[nH]1 + Cl,-31.9,-30.8,22.6
CC(C)c1ccn[nH]1 + ClCl -> CC(C)c1cc(Cl)n[nH]1 + Cl,-28.1,-27.7,20.3
CC(C)c1ccn[nH]1 + C -> CC + CCc1ccn[nH]1,4.0,2.8,-2.0
CC(C)c1ccn[nH]1 + O[N+](=O)[O-] -> CC(C)c1cc([N+](=O)[O-])n[nH]1 + O,-27.4,-26.2,19.2
CCc1cc(S)[nH]n1 + ClCl -> CC(Cl)c1cc(S)[nH]n1 + Cl,-29.9,-29.2,21.4
CCc1cc(S)[nH]n1 + ClCl -> Sc1cc(CCCl)n[nH]1 + Cl,-28.8,-28.0,20.6
CCc1cc(S)[nH]n1 + ClCl -> CCc1n[nH]c(S)c1Cl + Cl,-27.0,-26.6,19.5
CCc1cc(S)[nH]n1 + O[N+](=O)[O-] -> CCc1n[nH]c(S)c1[N+](=O)[O-] + O,-29.7,-27.4,20.1
CCc1cc(S)[nH]n1 + C -> CC + Cc1cc(S)[nH]n1,2.3,1.3,-1.0
CCc1cc[nH]n1 + ClCl -> ClCCc1cc[nH]n1 + Cl,-28.9,-28.6,20.9
CCc1cc[nH]n1 + ClCl -> CCc1n[nH]cc1Cl + Cl,-26.9,-26.4,19.4
CCc1cc[nH]n1 + ClCl -> CC(Cl)c1cc[nH]n1 + Cl,-30.2,-29.4,21.6
CCc1cc[nH]n1 + ClCl -> CCc1cc(Cl)[nH]n1 + Cl,-26.6,-26.2,19.2
CCc1cc[nH]n1 + O[N+](=O)[O-] -> CCc1n[nH]cc1[N+](=O)[O-] + O,-29.2,-27.4,20.1
CCc1cc[nH]n1 + O[N+](=O)[O-] -> CCc1cc([N+](=O)[O-])[nH]n1 + O,-27.0,-25.6,18.7
CCc1ccn[nH]1 + O[N+](=O)[O-] -> CCc1[nH]ncc1[N+](=O)[O-] + O,-30.1,-28.3,20.7
CCc1ccn[nH]1 + ClCl -> CC(Cl)c1ccn[nH]1 + Cl,-29.6,-28.7,21.1
CCc1ccn[nH]1 + ClCl -> CCc1[nH]ncc1Cl + Cl,-27.1,-26.6,19.5
CCc1ccn[nH]1 + O[N+](=O)[O-] -> CCc1cc([N+](=O)[O-])n[nH]1 + O,-27.2,-26.0,19.0
CCc1ccn[nH]1 + ClCl -> ClCCc1ccn[nH]1 + Cl,-29.0,-28.2,20.6
CCc1ccn[nH]1 + C -> CC + Cc1ccn[nH]1,2.2,1.1,-0.8
CCc1ccn[nH]1 + ClCl -> CCc1cc(Cl)n[nH]1 + Cl,-28.0,-27.5,20.2
CN(C)c1cc[nH]n1 + O[N+](=O)[O-] -> CN(C)c1n[nH]cc1[N+](=O)[O-] + O,-26.6,-24.6,18.1
CN(C)c1cc[nH]n1 + O[N+](=O)[O-] -> CN(C)c1cc([N+](=O)[O-])[nH]n1 + O,-27.4,-26.1,19.1
CN(C)c1cc[nH]n1 + ClCl -> CN(C)c1cc(Cl)[nH]n1 + Cl,-26.8,-26.5,19.4
CN(C)c1cc[nH]n1 + ClCl -> CN(C)c1n[nH]cc1Cl + Cl,-25.1,-24.2,17.8
CN(C)c1cc[nH]n1 + ClCl -> CN(CCl)c1cc[nH]n1 + Cl,-33.5,-33.0,24.2
CN(C)c1ccn[nH]1 + ClCl -> CN(C)c1cc(Cl)n[nH]1 + Cl,-28.5,-28.1,20.6
CN(C)c1ccn[nH]1 + ClCl -> CN(C)c1[nH]ncc1Cl + Cl,-25.6,-25.0,18.3
CN(C)c1ccn[nH]1 + O[N+](=O)[O-] -> CN(C)c1cc([N+](=O)[O-])n[nH]1 + O,-27.9,-26.7,19.6
CN(C)c1ccn[nH]1 + O[N+](=O)[O-] -> CN(C)c1[nH]ncc1[N+](=O)[O-] + O,-27.9,-26.1,19.1
CN(C)c1ccn[nH]1 + ClCl -> CN(CCl)c1ccn[nH]1 + Cl,-32.9,-32.2,23.6